Conformers (calculated, isolated molecules, atoms numbered as in the SMILES, hydrogens last, ±0.4 kJ/mol):

**c1cc(CS[C@]23CCS[C@@H]2NCO3)c[nH]1**

{"conformer": "1", "shape": "C2-C3-C4-S5 -103°; C3-C4-S5-C6 63°; C4-S5-C6-C7 -93°", "relative_energy_kj_per_mol": 0.0}
{"conformer": "2", "shape": "C2-C3-C4-S5 -51°; C3-C4-S5-C6 -85°; C4-S5-C6-C7 -104°", "relative_energy_kj_per_mol": 2.1}
{"conformer": "3", "shape": "C2-C3-C4-S5 -69°; C3-C4-S5-C6 178°; C4-S5-C6-C7 -86°", "relative_energy_kj_per_mol": 6.2}
{"conformer": "4", "shape": "C2-C3-C4-S5 77°; C3-C4-S5-C6 -169°; C4-S5-C6-C7 -85°", "relative_energy_kj_per_mol": 6.4}

**c1cc(CS[C@H]2C[C@@H]3CS[C@H]3CO2)c[nH]1**

{"conformer": "1", "shape": "C2-C3-C4-S5 67°; C3-C4-S5-C6 87°; C4-S5-C6-C7 -179°; S5 on C6 axial; C9 on C8 equatorial; S10 on C11 equatorial", "relative_energy_kj_per_mol": 0.0}
{"conformer": "2", "shape": "C2-C3-C4-S5 70°; C3-C4-S5-C6 -177°; C4-S5-C6-C7 174°; S5 on C6 axial; C9 on C8 equatorial; S10 on C11 equatorial", "relative_energy_kj_per_mol": 1.6}
{"conformer": "3", "shape": "C2-C3-C4-S5 -65°; C3-C4-S5-C6 -61°; C4-S5-C6-C7 100°; S5 on C6 axial; C9 on C8 equatorial; S10 on C11 equatorial", "relative_energy_kj_per_mol": 8.0}
{"conformer": "4", "shape": "C2-C3-C4-S5 -63°; C3-C4-S5-C6 -52°; C4-S5-C6-C7 174°", "relative_energy_kj_per_mol": 9.6}
{"conformer": "5", "shape": "C2-C3-C4-S5 58°; C3-C4-S5-C6 51°; C4-S5-C6-C7 66°; S5 on C6 axial; C9 on C8 equatorial; S10 on C11 equatorial", "relative_energy_kj_per_mol": 9.8}

**c1cc(CS[C@H]2C[C@@H]3CS[C@@H]3CO2)c[nH]1**

{"conformer": "1", "shape": "C2-C3-C4-S5 -67°; C3-C4-S5-C6 -52°; C4-S5-C6-C7 177°; S5 on C6 equatorial; C9 on C8 axial; S10 on C11 axial", "relative_energy_kj_per_mol": 0.0}
{"conformer": "2", "shape": "C2-C3-C4-S5 -72°; C3-C4-S5-C6 -58°; C4-S5-C6-C7 175°", "relative_energy_kj_per_mol": 0.5}
{"conformer": "3", "shape": "C2-C3-C4-S5 -73°; C3-C4-S5-C6 172°; C4-S5-C6-C7 173°", "relative_energy_kj_per_mol": 9.1}
{"conformer": "4", "shape": "C2-C3-C4-S5 70°; C3-C4-S5-C6 88°; C4-S5-C6-C7 -175°", "relative_energy_kj_per_mol": 10.0}
{"conformer": "5", "shape": "C2-C3-C4-S5 -85°; C3-C4-S5-C6 96°; C4-S5-C6-C7 177°", "relative_energy_kj_per_mol": 10.4}

**c1cc(CS[C@H]2CC[C@H]3C[C@H]3NC2)[nH]n1**

{"conformer": "1", "shape": "C2-C3-C4-S5 -164°; C3-C4-S5-C6 81°; C4-S5-C6-C7 170°", "relative_energy_kj_per_mol": 0.0}
{"conformer": "2", "shape": "C2-C3-C4-S5 -144°; C3-C4-S5-C6 -93°; C4-S5-C6-C7 -24°; hydrogen bond N14-H···N12 1.92 Å", "relative_energy_kj_per_mol": 8.2}
{"conformer": "3", "shape": "C2-C3-C4-S5 -138°; C3-C4-S5-C6 57°; C4-S5-C6-C7 54°", "relative_energy_kj_per_mol": 11.1}
{"conformer": "4", "shape": "C2-C3-C4-S5 130°; C3-C4-S5-C6 168°; C4-S5-C6-C7 74°", "relative_energy_kj_per_mol": 13.3}
{"conformer": "5", "shape": "C2-C3-C4-S5 -58°; C3-C4-S5-C6 -54°; C4-S5-C6-C7 167°", "relative_energy_kj_per_mol": 15.4}

**c1cc(CS[C@H]2CC[C@H]3C[C@@H]3NC2)[nH]n1**

{"conformer": "1", "shape": "C2-C3-C4-S5 135°; C3-C4-S5-C6 -58°; C4-S5-C6-C7 162°", "relative_energy_kj_per_mol": 0.0}
{"conformer": "2", "shape": "C2-C3-C4-S5 134°; C3-C4-S5-C6 -66°; C4-S5-C6-C7 -47°", "relative_energy_kj_per_mol": 3.8}
{"conformer": "3", "shape": "C2-C3-C4-S5 129°; C3-C4-S5-C6 -50°; C4-S5-C6-C7 172°", "relative_energy_kj_per_mol": 7.7}
{"conformer": "4", "shape": "C2-C3-C4-S5 -137°; C3-C4-S5-C6 -159°; C4-S5-C6-C7 170°", "relative_energy_kj_per_mol": 7.9}
{"conformer": "5", "shape": "C2-C3-C4-S5 83°; C3-C4-S5-C6 68°; C4-S5-C6-C7 149°", "relative_energy_kj_per_mol": 9.4}

**c1cc(CS[C@H]2CC[C@@H]3C[C@H]3NC2)[nH]n1**

{"conformer": "1", "shape": "C2-C3-C4-S5 144°; C3-C4-S5-C6 101°; C4-S5-C6-C7 169°; hydrogen bond N14-H···N12 1.98 Å", "relative_energy_kj_per_mol": 0.0}
{"conformer": "2", "shape": "C2-C3-C4-S5 127°; C3-C4-S5-C6 -48°; C4-S5-C6-C7 173°", "relative_energy_kj_per_mol": 0.6}
{"conformer": "3", "shape": "C2-C3-C4-S5 -130°; C3-C4-S5-C6 52°; C4-S5-C6-C7 63°", "relative_energy_kj_per_mol": 2.5}
{"conformer": "4", "shape": "C2-C3-C4-S5 -131°; C3-C4-S5-C6 64°; C4-S5-C6-C7 -81°", "relative_energy_kj_per_mol": 7.8}
{"conformer": "5", "shape": "C2-C3-C4-S5 66°; C3-C4-S5-C6 48°; C4-S5-C6-C7 65°", "relative_energy_kj_per_mol": 8.7}